Distorted molecules: computed positions (Å) and forces (kJ/mol/Å, ±0.9); atoms in the order of the SMILES, hydrogens last

## CN(C)COC(=O)/C=C/N

Energy above the relaxed shape: 220.4 kJ/mol

22
positions, forces
C -0.242 -2.315 0.552 -329.3 -348.1 -288.4
N -0.295 -1.666 1.736 557.7 528.2 224.0
C -1.480 -1.203 2.211 -515.1 -82.6 197.9
C 0.650 -0.462 1.727 11.3 -120.7 -110.6
O 0.251 0.636 0.761 -183.3 -221.0 597.3
C 0.849 0.595 -0.335 -517.3 764.4 -291.6
O 1.684 -0.045 -0.717 722.6 -642.0 -242.8
C 0.280 1.722 -1.161 257.2 -148.9 -321.6
C 0.761 1.911 -2.460 35.2 -205.3 450.6
N 0.406 2.901 -3.267 -63.9 121.2 -99.6
H -0.768 -1.789 -0.328 41.5 -61.3 102.0
H -0.817 -3.337 0.790 102.9 177.1 -114.1
H 0.735 -2.552 0.214 88.4 -13.9 4.3
H -2.088 -2.141 2.375 4.0 89.4 5.6
H -1.508 -0.665 3.203 80.9 -68.7 -92.5
H -2.131 -0.577 1.574 52.1 -1.9 -42.3
H 1.673 -0.769 1.448 -66.6 -2.0 -4.3
H 0.696 0.023 2.675 -44.3 17.6 60.3
H -0.453 2.300 -0.761 -195.5 153.3 96.1
H 1.621 1.237 -2.709 -95.9 77.2 -27.4
H -0.470 3.405 -3.121 62.0 -48.2 -2.5
H 0.646 2.711 -4.204 -4.9 36.1 -100.4

## C/N=C(\C[N+](=O)[O-])C1CCC1

Energy above the relaxed shape: 807.3 kJ/mol

23
positions, forces
C -1.135 2.340 1.524 193.5 38.7 -316.4
N -0.813 1.299 0.263 -767.1 702.5 319.9
C 0.205 0.742 0.059 525.5 -190.4 69.9
C 1.350 0.590 1.101 26.6 397.0 301.9
N 0.933 -0.377 2.276 2039.6 -531.5 -1197.4
O 0.028 -0.380 2.774 -1791.7 149.7 997.4
O 1.796 -1.481 2.294 -171.7 343.6 14.4
C 0.269 0.031 -1.191 5.8 -342.5 399.4
C -0.901 -0.358 -2.067 437.6 292.6 -353.8
C -0.328 -1.743 -2.021 -361.8 -493.7 -358.1
C 0.357 -1.617 -0.691 -650.4 186.5 -60.6
H -0.076 2.505 2.090 -312.6 -20.7 -81.4
H -1.650 3.375 1.062 185.2 -272.4 94.7
H -1.962 1.792 1.912 -7.9 -14.6 138.7
H 2.365 0.514 0.719 -21.0 -110.6 20.5
H 1.535 1.650 1.907 -83.3 -255.1 -268.0
H 1.252 -0.061 -1.414 280.6 70.6 -247.3
H -0.572 0.308 -3.122 -218.0 -191.2 248.9
H -1.799 -0.181 -1.538 -98.3 29.5 -10.2
H -1.311 -2.578 -2.187 244.6 175.2 106.8
H 0.213 -2.159 -2.921 17.2 125.8 91.3
H -0.617 -1.842 -0.052 255.1 53.6 -4.0
H 1.193 -2.143 -0.509 272.5 -142.5 93.4

## C[C@H](Cl)CC[N+](=O)[O-]

Energy above the relaxed shape: 55.9 kJ/mol

16
positions, forces
C -1.130 0.030 2.068 464.1 -708.4 -415.3
C -0.655 0.375 0.619 -59.9 61.7 92.1
Cl -2.122 0.866 -0.306 -4.2 4.7 -16.2
C 0.070 -0.727 -0.134 -12.6 -12.5 43.0
C 0.548 -0.344 -1.513 -4.8 6.6 3.1
N 1.617 0.710 -1.486 3.3 5.1 -3.9
O 1.806 1.317 -2.527 -1.3 -3.3 4.5
O 2.243 0.877 -0.450 -1.2 -1.0 -0.8
H -1.706 -0.944 1.951 21.7 133.4 41.8
H -0.175 -0.314 2.584 -113.6 73.2 -13.8
H -1.605 0.727 2.520 -297.5 442.0 278.3
H -0.039 1.270 0.668 4.1 2.3 -12.2
H 0.918 -1.048 0.472 0.5 -1.5 -1.4
H -0.604 -1.579 -0.244 1.0 -1.5 -1.3
H 1.009 -1.186 -2.027 -0.9 -0.8 1.6
H -0.241 0.062 -2.139 1.0 0.0 0.6

## NC(=O)[C@](N)(O)Cc1ccc([N+](=O)[O-])cc1

Energy above the relaxed shape: 255.9 kJ/mol

27
positions, forces
N 3.387 2.173 0.201 404.2 -554.4 522.2
C 2.988 1.186 1.098 -124.6 7.3 -213.4
O 3.677 0.502 1.810 90.9 27.0 50.7
C 1.503 0.765 0.935 -168.7 273.7 253.1
N 0.694 1.968 0.688 487.0 21.1 1.1
O 1.030 0.206 2.205 411.0 -116.9 5.9
C 1.329 -0.180 -0.163 65.9 -341.3 -65.2
C -0.079 -0.607 -0.505 -34.9 -84.0 262.7
C -0.778 -0.063 -1.519 333.2 215.5 -187.8
C -2.039 -0.428 -1.729 -547.2 109.0 -324.5
C -2.727 -1.260 -0.892 -8.2 -83.3 55.3
N -4.170 -1.610 -1.196 438.8 -375.7 693.9
O -4.627 -2.451 -0.373 -13.1 98.7 -113.7
O -4.681 -1.159 -2.094 -357.8 279.5 -557.0
C -2.066 -1.864 0.225 -496.5 -6.6 -202.7
C -0.838 -1.481 0.359 713.5 -12.4 304.8
H 2.783 2.657 -0.244 -485.6 391.0 -344.9
H 4.341 2.395 0.257 96.0 53.2 -20.9
H 0.665 2.548 1.489 -2.5 40.3 82.0
H -0.163 1.713 0.446 -438.4 -115.6 -114.2
H 1.958 -0.193 2.584 -303.1 119.8 -97.5
H 1.756 0.165 -1.067 53.4 76.8 -86.1
H 1.987 -1.085 0.095 -105.3 91.6 -24.0
H -0.260 0.657 -2.224 -74.9 -86.5 86.5
H -2.677 0.068 -2.627 159.3 -128.5 209.6
H -2.658 -2.526 0.848 47.5 8.3 6.9
H -0.202 -1.914 1.261 -140.2 92.2 -182.8

## Cc1ccc(CC(=O)c2cccs2)cc1

Energy above the relaxed shape: 682.7 kJ/mol

27
positions, forces
C 1.869 -2.061 3.123 243.7 97.6 -23.1
C 0.910 -1.721 2.106 -450.3 368.8 -133.5
C 0.819 -2.261 0.764 280.4 138.2 871.3
C -0.001 -1.732 -0.034 -577.5 132.0 -852.5
C -0.989 -0.762 0.116 44.9 23.8 147.9
C -2.029 -0.280 -1.005 126.5 -126.9 350.5
C -1.998 1.190 -0.936 -423.6 515.5 -137.5
O -3.057 1.962 -0.550 507.3 -404.9 -117.7
C -0.899 1.924 -1.681 -30.8 -337.8 77.1
C 0.246 1.385 -2.296 -509.3 -917.4 384.6
C 1.096 2.232 -2.649 953.0 592.9 -631.6
C 0.780 3.568 -2.715 -885.1 -1358.6 568.3
S -0.916 3.528 -1.808 176.0 361.5 -126.2
C -0.998 -0.233 1.434 -379.9 222.5 15.2
C -0.177 -0.579 2.474 361.7 -581.7 -640.5
H 1.491 -1.972 4.099 -69.1 28.2 124.5
H 2.806 -1.337 3.102 -149.1 -175.9 -18.0
H 2.061 -3.099 2.983 114.6 -71.7 6.1
H 1.551 -2.876 0.493 245.0 -276.3 -118.5
H -0.058 -2.218 -1.060 33.8 58.8 87.3
H -2.982 -0.658 -0.653 -31.1 15.8 -22.7
H -1.746 -0.771 -1.910 16.9 25.3 -77.9
H 0.475 0.196 -2.263 -66.0 297.0 -11.2
H 2.139 2.013 -3.263 -252.5 -1.3 183.0
H 1.062 4.367 -2.881 529.7 1290.0 -309.1
H -1.933 0.471 1.653 213.2 -108.0 -29.4
H -0.066 -0.280 3.397 -22.5 192.8 433.6

## C=C[C@H](N/C=C\CC)C(F)(F)F

Energy above the relaxed shape: 55.8 kJ/mol

24
positions, forces
C -2.863 1.835 -0.035 -2.0 -0.4 -0.2
C -1.692 2.409 0.222 1.8 3.8 1.4
C -0.360 1.804 -0.137 0.2 -2.1 -0.3
N -0.472 0.424 -0.523 -1.8 0.1 1.0
C 0.557 -0.156 -1.272 17.1 9.8 -19.9
C 0.935 -1.437 -1.242 -110.5 7.0 104.7
C 0.314 -2.450 -0.246 663.0 -350.0 -554.3
C 1.508 -3.072 0.571 -104.8 50.0 36.0
C 0.619 1.995 1.022 0.8 -1.9 -0.1
F 0.714 3.282 1.379 -0.3 1.5 0.2
F 0.237 1.304 2.102 0.0 0.2 0.4
F 1.846 1.583 0.699 -0.6 0.3 0.3
H -2.922 0.878 -0.532 0.1 0.0 0.1
H -3.785 2.327 0.237 0.7 -0.8 -0.3
H -1.653 3.376 0.707 -0.6 -1.4 -1.0
H 0.076 2.360 -0.972 -0.2 -0.3 0.6
H -0.828 -0.159 0.220 -0.2 3.4 -0.9
H 1.023 0.531 -1.967 -0.2 4.3 0.1
H 1.707 -1.733 -1.940 -9.4 -27.3 17.1
H -0.033 -3.303 -0.911 -19.2 90.8 89.6
H -0.395 -2.110 0.305 -425.3 208.6 335.7
H 1.122 -3.866 1.209 11.4 -4.7 8.4
H 2.317 -3.485 -0.032 -29.2 14.0 -25.5
H 1.931 -2.295 1.206 9.3 -5.0 7.0

## N#C[C@H](Cc1ccccc1)Cc1ccncc1

Energy above the relaxed shape: 98.8 kJ/mol

31
positions, forces
N 2.173 -3.240 1.440 -7.7 2.8 -1.2
C 1.350 -2.637 0.894 14.4 10.5 -19.5
C 0.313 -1.866 0.201 -123.7 -137.6 5.6
C 0.831 -1.127 -0.974 463.3 517.3 369.7
C -0.054 -0.266 -1.729 -166.5 -56.1 -127.1
C -0.065 1.125 -1.802 29.6 -9.7 27.6
C -1.007 1.790 -2.581 -1.1 -4.7 -2.8
C -1.951 1.069 -3.301 1.7 -6.4 2.9
C -1.942 -0.322 -3.245 -9.0 -5.3 -7.4
C -0.998 -0.982 -2.467 -52.6 43.5 -42.4
C -0.566 -1.085 1.200 7.5 12.0 -15.5
C 0.139 0.035 1.915 -0.3 4.7 -3.5
C 1.113 -0.200 2.883 2.7 -0.4 3.2
C 1.728 0.883 3.502 -3.2 0.1 -2.1
N 1.438 2.159 3.235 -0.7 -1.1 -1.3
C 0.495 2.377 2.316 1.7 -3.7 2.2
C -0.172 1.364 1.638 2.2 1.5 2.0
H -0.333 -2.599 -0.288 -35.0 -45.8 53.7
H 1.620 -0.259 -0.397 -170.5 -202.8 -136.8
H 1.591 -1.619 -1.504 43.3 -116.8 -103.2
H 0.667 1.691 -1.240 2.1 -2.4 1.4
H -1.000 2.870 -2.625 1.7 -2.1 1.2
H -2.684 1.583 -3.906 -0.8 1.0 -1.0
H -2.665 -0.891 -3.811 -2.6 0.7 -2.4
H -0.993 -2.065 -2.445 0.6 0.4 0.9
H -1.407 -0.679 0.638 -0.6 0.1 1.3
H -0.967 -1.792 1.927 4.1 -2.4 -3.6
H 1.398 -1.206 3.158 -0.3 1.6 -0.5
H 2.487 0.716 4.254 0.8 -0.5 0.1
H 0.260 3.414 2.113 -0.5 2.2 -0.6
H -0.928 1.611 0.905 -0.6 -0.6 -0.6

## CS[C@H]1O[C@@H]1CC#N

Energy above the relaxed shape: 95.2 kJ/mol

15
positions, forces
C -0.375 -3.055 -0.290 262.8 246.8 -161.2
S -1.238 -1.458 -0.441 -45.7 -26.5 -55.7
C 0.014 -0.323 0.058 22.9 -131.8 123.0
O 1.084 0.003 -0.860 -56.0 -19.2 21.1
C 0.060 0.974 -0.590 510.8 -162.9 634.2
C 0.602 2.071 0.294 31.5 289.3 -284.3
C -0.484 2.916 0.806 63.1 -92.7 23.6
N -1.380 3.458 1.279 -58.3 55.0 16.7
H -0.993 -3.816 -0.627 -108.7 -122.3 -48.3
H 0.585 -2.985 -0.940 -161.0 -31.5 100.4
H -0.096 -3.139 0.716 35.3 -55.7 134.2
H 0.288 -0.495 1.155 2.0 66.7 -160.5
H -0.543 1.162 -1.293 -428.7 158.3 -515.7
H 1.284 1.761 1.054 11.9 -44.8 42.4
H 1.205 2.793 -0.419 -81.6 -128.7 130.1